Calculated bonds broken and formed (isolated molecules, 298.15 K, bond dissociation enthalpies in kJ/mol, ±2 kJ/mol):

CCC=CCOC + OO → CCC=CC(O)OC + O; broken C-H in CCC=CCOC 343.6, O-O in OO 209.5; formed C-O in CCC=CC(O)OC 358.6, H-O in O 496.4; ΔH 553.1 - 855.0 = -301.9 kJ/mol

COC1CCC(C=O)C1 + F → O=CF + COC1CCCC1; broken C-C in COC1CCC(C=O)C1 343.8, F-H in F 570.3; formed C-F in O=CF 504.0, C-H in COC1CCCC1 402.0; ΔH 914.1 - 906.0 = 8.1 kJ/mol

[N-]=[N+]=CC=CCN + OO → [N-]=[N+]=CO + NCC=CO; broken C-C in [N-]=[N+]=CC=CCN 429.4, O-O in OO 209.5; formed C-O in [N-]=[N+]=CO 353.4, C-O in NCC=CO 475.5; ΔH 638.9 - 828.9 = -190.0 kJ/mol